**Enthalpies of homolysis (computed, gas phase, 298.15 K, ±0.5 kcal/mol)**

C=CCS(=O)(=O)NCS:

| bond | radicals formed | enthalpy of homolysis (kcal/mol) |
| --- | --- | --- |
| C-S | [CH2]C=C (allyl radical) + O=[S](=O)NCS | 61.8 |
| C-S | [CH2]NS(=O)(=O)CC=C + [SH] (sulfanyl radical) | 70.0 |
| N-S | C=CC[S](=O)=O + [NH]CS | 74.5 |
| C-N | C=CCS([NH])(=O)=O + [CH2]S | 83.4 |
| S-H | C=CCS(=O)(=O)NC[S] + [H] (hydrogen atom) | 87.6 |
| C-H | C=C[CH]S(=O)(=O)NCS + [H] (hydrogen atom) | 89.4 |
| C-H | C=CCS(=O)(=O)N[CH]S + [H] (hydrogen atom) | 93.2 |
| N-H | C=CCS(=O)(=O)[N]CS + [H] (hydrogen atom) | 101.2 |
| C-C | [CH]=C (vinyl radical) + [CH2]S(=O)(=O)NCS | 103.6 |
| C-H | C=[C]CS(=O)(=O)NCS + [H] (hydrogen atom) | 110.4 |
| C-H | [CH]=CCS(=O)(=O)NCS + [H] (hydrogen atom) | 112.2 |

CC(=O)CNS(C)(=O)=O:

| bond | radicals formed | enthalpy of homolysis (kcal/mol) |
| --- | --- | --- |
| C-S | CC(=O)CN[S](=O)=O + [CH3] (methyl radical) | 74.5 |
| N-S | CC(=O)C[NH] + C[S](=O)=O | 75.0 |
| C-C | C[C]=O (acetyl radical) + [CH2]NS(C)(=O)=O | 79.3 |
| C-H | CC(=O)[CH]NS(C)(=O)=O + [H] (hydrogen atom) | 82.3 |
| C-N | [CH2]C(C)=O + CS([NH])(=O)=O | 82.9 |
| C-C | [CH3] (methyl radical) + CS(=O)(=O)NC[C]=O | 86.6 |
| C-H | [CH2]C(=O)CNS(C)(=O)=O + [H] (hydrogen atom) | 96.6 |
| N-H | CC(=O)C[N]S(C)(=O)=O + [H] (hydrogen atom) | 103.4 |
| C-H | [CH2]S(=O)(=O)NCC(C)=O + [H] (hydrogen atom) | 103.7 |

CCCNS(=O)(=O)CN:

| bond | radicals formed | enthalpy of homolysis (kcal/mol) |
| --- | --- | --- |
| C-S | CCCN[S](=O)=O + [CH2]N | 68.8 |
| N-S | CCC[NH] + NC[S](=O)=O | 72.5 |
| C-C | [CH2]C (ethyl radical) + [CH2]NS(=O)(=O)CN | 84.8 |
| C-N | [CH2]CC + [NH]S(=O)(=O)CN | 88.7 |
| C-N | [CH2]S(=O)(=O)NCCC + [NH2] (amino radical) | 89.8 |
| C-C | [CH3] (methyl radical) + [CH2]CNS(=O)(=O)CN | 90.1 |
| C-H | CCCNS(=O)(=O)[CH]N + [H] (hydrogen atom) | 91.1 |
| C-H | CC[CH]NS(=O)(=O)CN + [H] (hydrogen atom) | 94.9 |
| N-H | CCC[N]S(=O)(=O)CN + [H] (hydrogen atom) | 99.3 |
| C-H | C[CH]CNS(=O)(=O)CN + [H] (hydrogen atom) | 99.3 |
| C-H | [CH2]CCNS(=O)(=O)CN + [H] (hydrogen atom) | 101.6 |
| N-H | CCCNS(=O)(=O)C[NH] + [H] (hydrogen atom) | 102.9 |

CCCNS(=O)(=O)CO:

| bond | radicals formed | enthalpy of homolysis (kcal/mol) |
| --- | --- | --- |
| C-S | CCCN[S](=O)=O + [CH2]O | 71.1 |
| N-S | CCC[NH] + O=[S](=O)CO | 74.8 |
| C-C | [CH2]C (ethyl radical) + [CH2]NS(=O)(=O)CO | 84.8 |
| C-C | [CH3] (methyl radical) + [CH2]CNS(=O)(=O)CO | 90.4 |
| C-N | [CH2]CC + [NH]S(=O)(=O)CO | 90.8 |
| C-H | CCCNS(=O)(=O)[CH]O + [H] (hydrogen atom) | 94.4 |
| C-H | CC[CH]NS(=O)(=O)CO + [H] (hydrogen atom) | 94.8 |
| C-O | [CH2]S(=O)(=O)NCCC + [OH] (hydroxyl radical) | 96.5 |
| C-H | C[CH]CNS(=O)(=O)CO + [H] (hydrogen atom) | 99.3 |
| N-H | CCC[N]S(=O)(=O)CO + [H] (hydrogen atom) | 101.3 |
| C-H | [CH2]CCNS(=O)(=O)CO + [H] (hydrogen atom) | 101.7 |
| O-H | CCCNS(=O)(=O)C[O] + [H] (hydrogen atom) | 109.1 |

CCCNS(=O)(=O)CS:

| bond | radicals formed | enthalpy of homolysis (kcal/mol) |
| --- | --- | --- |
| C-S | CCCN[S](=O)=O + [CH2]S | 67.8 |
| N-S | CCC[NH] + O=[S](=O)CS | 76.3 |
| C-S | [CH2]S(=O)(=O)NCCC + [SH] (sulfanyl radical) | 76.9 |
| C-C | [CH2]C (ethyl radical) + [CH2]NS(=O)(=O)CS | 84.7 |
| S-H | CCCNS(=O)(=O)C[S] + [H] (hydrogen atom) | 88.9 |
| C-N | [CH2]CC + [NH]S(=O)(=O)CS | 90.9 |
| C-C | [CH3] (methyl radical) + [CH2]CNS(=O)(=O)CS | 91.1 |
| C-H | CCCNS(=O)(=O)[CH]S + [H] (hydrogen atom) | 93.0 |
| C-H | CC[CH]NS(=O)(=O)CS + [H] (hydrogen atom) | 94.4 |
| C-H | C[CH]CNS(=O)(=O)CS + [H] (hydrogen atom) | 99.3 |
| C-H | [CH2]CCNS(=O)(=O)CS + [H] (hydrogen atom) | 101.1 |
| N-H | CCC[N]S(=O)(=O)CS + [H] (hydrogen atom) | 101.3 |

CCCNS(C)(=O)=O:

| bond | radicals formed | enthalpy of homolysis (kcal/mol) |
| --- | --- | --- |
| C-S | CCCN[S](=O)=O + [CH3] (methyl radical) | 74.5 |
| N-S | CCC[NH] + C[S](=O)=O | 75.0 |
| C-C | [CH2]C (ethyl radical) + [CH2]NS(C)(=O)=O | 84.7 |
| C-N | [CH2]CC + CS([NH])(=O)=O | 88.5 |
| C-C | [CH3] (methyl radical) + [CH2]CNS(C)(=O)=O | 90.5 |
| C-H | CC[CH]NS(C)(=O)=O + [H] (hydrogen atom) | 94.9 |
| N-H | CCC[N]S(C)(=O)=O + [H] (hydrogen atom) | 99.3 |
| C-H | C[CH]CNS(C)(=O)=O + [H] (hydrogen atom) | 99.3 |
| C-H | [CH2]CCNS(C)(=O)=O + [H] (hydrogen atom) | 101.6 |
| C-H | [CH2]S(=O)(=O)NCCC + [H] (hydrogen atom) | 104.0 |

CCCS(=O)(=O)NC:

| bond | radicals formed | enthalpy of homolysis (kcal/mol) |
| --- | --- | --- |
| N-S | CCC[S](=O)=O + C[NH] | 74.0 |
| C-S | [CH2]CC + CN[S](=O)=O | 74.4 |
| C-N | CCCS([NH])(=O)=O + [CH3] (methyl radical) | 86.8 |
| C-C | [CH3] (methyl radical) + [CH2]CS(=O)(=O)NC | 89.5 |
| C-C | [CH2]C (ethyl radical) + [CH2]S(=O)(=O)NC | 92.0 |
| C-H | [CH2]NS(=O)(=O)CCC + [H] (hydrogen atom) | 95.3 |
| C-H | C[CH]CS(=O)(=O)NC + [H] (hydrogen atom) | 97.7 |
| N-H | CCCS(=O)(=O)[N]C + [H] (hydrogen atom) | 100.1 |
| C-H | CC[CH]S(=O)(=O)NC + [H] (hydrogen atom) | 100.3 |
| C-H | [CH2]CCS(=O)(=O)NC + [H] (hydrogen atom) | 101.8 |

CCCS(=O)(=O)NCN:

| bond | radicals formed | enthalpy of homolysis (kcal/mol) |
| --- | --- | --- |
| C-S | [CH2]CC + NCN[S](=O)=O | 75.2 |
| N-S | CCC[S](=O)=O + [NH]CN | 75.3 |
| C-N | CCCS([NH])(=O)=O + [CH2]N | 85.4 |
| C-N | [CH2]NS(=O)(=O)CCC + [NH2] (amino radical) | 85.4 |
| C-C | [CH3] (methyl radical) + [CH2]CS(=O)(=O)NCN | 90.0 |
| C-C | [CH2]C (ethyl radical) + [CH2]S(=O)(=O)NCN | 93.7 |
| C-H | CCCS(=O)(=O)N[CH]N + [H] (hydrogen atom) | 94.2 |
| C-H | C[CH]CS(=O)(=O)NCN + [H] (hydrogen atom) | 97.8 |
| C-H | CC[CH]S(=O)(=O)NCN + [H] (hydrogen atom) | 100.2 |
| C-H | [CH2]CCS(=O)(=O)NCN + [H] (hydrogen atom) | 102.1 |
| N-H | CCCS(=O)(=O)[N]CN + [H] (hydrogen atom) | 102.5 |
| N-H | CCCS(=O)(=O)NC[NH] + [H] (hydrogen atom) | 103.5 |